Bond strengths of CC(CCN)OC(=O)CBr (computed, gas phase, 298.15 K, machine-learned potential, ±2 kJ/mol)

| bond | radicals formed | bond dissociation enthalpy (kJ/mol) |
| --- | --- | --- |
| C-Br | [CH2]C(=O)OC(C)CCN + [Br] (bromine atom) | 259 |
| C-C | [CH2]C(C)OC(=O)CBr + [CH2]N | 349 |
| C-N | [CH2]CC(C)OC(=O)CBr + [NH2] (amino radical) | 358 |
| C-C | CC(CCN)O[C]=O + [CH2]Br | 367 |
| C-C | C[CH]OC(=O)CBr + [CH2]CN | 376 |
| C-C | [CH3] (methyl radical) + NCC[CH]OC(=O)CBr | 376 |
| C-H | CC(C[CH]N)OC(=O)CBr + [H] (hydrogen atom) | 379 |
| C-O | C[CH]CCN + [O]C(=O)CBr | 384 |
| C-H | CC(CCN)OC(=O)[CH]Br + [H] (hydrogen atom) | 390 |
| C-O | CC([O])CCN + O=[C]CBr | 411 |
| C-H | C[C](CCN)OC(=O)CBr + [H] (hydrogen atom) | 413 |
| N-H | CC(CC[NH])OC(=O)CBr + [H] (hydrogen atom) | 415 |
| C-H | CC([CH]CN)OC(=O)CBr + [H] (hydrogen atom) | 420 |
| C-H | [CH2]C(CCN)OC(=O)CBr + [H] (hydrogen atom) | 431 |